Bond strengths, calculated (gas phase, 298.15 K, machine-learned potential, ±0.6 kcal/mol)

CC(C)c1ccc2c(C3CC3)c[nH]c2c1

bond: radicals formed; bond dissociation enthalpy (kcal/mol)
C-C: CC(C)c1ccc2[c]c[nH]c2c1 + [CH]1CC1; 119.3
C-H: CC(C)c1ccc2c(C3CC3)[c][nH]c2c1 + hydrogen atom, [H]; 119.1
C-H: CC(C)c1[c]c2[nH]cc(C3CC3)c2cc1 + hydrogen atom, [H]; 113.2
C-H: CC(C)c1c[c]c2c(C3CC3)c[nH]c2c1 + hydrogen atom, [H]; 112.3
C-H: CC(C)c1[c]cc2c(C3CC3)c[nH]c2c1 + hydrogen atom, [H]; 112.2
C-H: CC(C)c1ccc2c(C3[CH]C3)c[nH]c2c1 + hydrogen atom, [H]; 108.7
C-H: [CH2]C(C)c1ccc2c(C3CC3)c[nH]c2c1 + hydrogen atom, [H]; 101.5
C-C: isopropyl radical, C[CH]C + [c]1ccc2c(C3CC3)c[nH]c2c1; 100.6
C-H: CC(C)c1ccc2c([C]3CC3)c[nH]c2c1 + hydrogen atom, [H]; 97.2
N-H: CC(C)c1ccc2c(c1)[N]C=C2C1CC1 + hydrogen atom, [H]; 87.3
C-H: C[C](C)c1ccc2c(C3CC3)c[nH]c2c1 + hydrogen atom, [H]; 86.6
C-C: methyl radical, [CH3] + C[CH]c1ccc2c(C3CC3)c[nH]c2c1; 75.6

CCc1cc(N(C)C)[nH]n1

C-H: CCc1[c]c(N(C)C)[nH]n1 + hydrogen atom, [H]; 119.9
C-C: ethyl radical, [CH2]C + CN(C)c1c[c]n[nH]1; 107.3
C-H: [CH2]Cc1cc(N(C)C)[nH]n1 + hydrogen atom, [H]; 101.4
C-N: CCc1c[c][nH]n1 + C[N]C; 100.8
C-H: [CH2]N(C)c1cc(CC)n[nH]1 + hydrogen atom, [H]; 91.2
C-H: C[CH]c1cc(N(C)C)[nH]n1 + hydrogen atom, [H]; 88.6
N-H: CCC1=N[N]C(N(C)C)=C1 + hydrogen atom, [H]; 86.3
C-C: methyl radical, [CH3] + [CH2]c1cc(N(C)C)[nH]n1; 79.1
C-N: CCc1cc([N]C)[nH]n1 + methyl radical, [CH3]; 64.9

CCCNC(=O)C(CCC)C(F)(F)F

C-F: CCCNC(=O)C(CCC)[C](F)F + fluorine atom, [F]; 127.3
N-H: CCC[N]C(=O)C(CCC)C(F)(F)F + hydrogen atom, [H]; 108.9
C-H: [CH2]CCC(C(=O)NCCC)C(F)(F)F + hydrogen atom, [H]; 101.7
C-H: [CH2]CCNC(=O)C(CCC)C(F)(F)F + hydrogen atom, [H]; 101.5
C-H: C[CH]CNC(=O)C(CCC)C(F)(F)F + hydrogen atom, [H]; 100.1
C-H: CC[CH]C(C(=O)NCCC)C(F)(F)F + hydrogen atom, [H]; 99.7
C-H: C[CH]CC(C(=O)NCCC)C(F)(F)F + hydrogen atom, [H]; 99.2
C-N: CCC[NH] + CCCC([C]=O)C(F)(F)F; 98.7
C-N: [CH2]CC + CCCC(C([NH])=O)C(F)(F)F; 98.0
C-H: CCCNC(=O)[C](CCC)C(F)(F)F + hydrogen atom, [H]; 95.9
C-H: CC[CH]NC(=O)C(CCC)C(F)(F)F + hydrogen atom, [H]; 93.9
C-C: CCC[CH]C(=O)NCCC + F[C](F)F; 92.8
C-C: methyl radical, [CH3] + [CH2]CNC(=O)C(CCC)C(F)(F)F; 90.8
C-C: [CH2]C(C(=O)NCCC)C(F)(F)F + ethyl radical, [CH2]C; 90.2
C-C: [CH2]CC(C(=O)NCCC)C(F)(F)F + methyl radical, [CH3]; 90.1
C-C: CCCNC(=O)[CH]C(F)(F)F + [CH2]CC; 89.3
C-C: CCCN[C]=O + CCC[CH]C(F)(F)F; 86.4
C-C: ethyl radical, [CH2]C + [CH2]NC(=O)C(CCC)C(F)(F)F; 83.6

C1CSC2CCCNCCC2C1

C-H: [CH]1CCSC2CCCNCCC12 + hydrogen atom, [H]; 97.7
C-H: [CH]1CSC2CCCNCCC2C1 + hydrogen atom, [H]; 96.4
C-H: [CH]1CCNCCC2CCCSC12 + hydrogen atom, [H]; 94.7
C-H: [CH]1CNCCC2CCCSC2C1 + hydrogen atom, [H]; 93.8
C-H: C1CSC2CCCNCC[C]2C1 + hydrogen atom, [H]; 93.7
C-H: [CH]1CNCCCC2SCCCC12 + hydrogen atom, [H]; 93.6
C-H: [CH]1CCC2CCNCCCC2S1 + hydrogen atom, [H]; 92.9
N-H: C1CSC2CCC[N]CCC2C1 + hydrogen atom, [H]; 90.4
C-H: [CH]1CCC2SCCCC2CCN1 + hydrogen atom, [H]; 90.0
C-H: C1CNCCC2CCCS[C]2C1 + hydrogen atom, [H]; 89.1
C-H: [CH]1CC2CCCSC2CCCN1 + hydrogen atom, [H]; 87.3